**Conformers (calculated, gas phase, atoms numbered as in the SMILES, hydrogens last, ±0.004 eV)**

CN(C)[C@@H]1CC[C@H](B(O)O)C1

| conformer | shape | ΔE (eV) |
| --- | --- | --- |
| 1 | C1-N2-C4-C5 177°; C6-C7-B8-O9 -153°; C7-B8-O9-H24 2°; C7-B8-O10-H25 -2° | 0.000 |
| 2 | C1-N2-C4-C5 -64°; C6-C7-B8-O9 -99°; C7-B8-O9-H24 -3°; C7-B8-O10-H25 2° | 0.000 |
| 3 | C1-N2-C4-C5 -65°; C6-C7-B8-O9 157°; C7-B8-O9-H24 -2°; C7-B8-O10-H25 3° | 0.006 |
| 4 | C1-N2-C4-C5 -64°; C6-C7-B8-O9 -39°; C7-B8-O9-H24 3°; C7-B8-O10-H25 -3° | 0.007 |
| 5 | C1-N2-C4-C5 -76°; C6-C7-B8-O9 -35°; C7-B8-O9-H24 -177°; C7-B8-O10-H25 -3° | 0.012 |

CN(C)[C@@H]1CC[C@@H](Br)[C@@H](CCCc2cnno2)C1

| conformer | shape | ΔE (eV) |
| --- | --- | --- |
| 1 | C1-N2-C4-C5 72°; C7-C9-C10-C11 173°; C9-C10-C11-C12 58°; C10-C11-C12-C13 176°; C11-C12-C13-C14 -114°; N2 on C4 equatorial; Br8 on C7 equatorial; C10 on C9 axial | 0.000 |
| 2 | C1-N2-C4-C5 72°; C7-C9-C10-C11 179°; C9-C10-C11-C12 173°; C10-C11-C12-C13 179°; C11-C12-C13-C14 3°; N2 on C4 equatorial; Br8 on C7 equatorial; C10 on C9 axial | 0.004 |
| 3 | C1-N2-C4-C5 -177°; C7-C9-C10-C11 -123°; C9-C10-C11-C12 -65°; C10-C11-C12-C13 -61°; C11-C12-C13-C14 130°; N2 on C4 equatorial; Br8 on C7 equatorial; C10 on C9 axial | 0.013 |
| 4 | C1-N2-C4-C5 -177°; C7-C9-C10-C11 -111°; C9-C10-C11-C12 -177°; C10-C11-C12-C13 -69°; C11-C12-C13-C14 -13°; N2 on C4 equatorial; Br8 on C7 equatorial; C10 on C9 axial | 0.022 |
| 5 | C1-N2-C4-C5 -72°; C7-C9-C10-C11 -118°; C9-C10-C11-C12 180°; C10-C11-C12-C13 65°; C11-C12-C13-C14 40°; N2 on C4 equatorial; Br8 on C7 equatorial; C10 on C9 axial | 0.061 |

CN(C)[C@H]1CC[C@H](C(=O)Nc2cccnc2)CC1

| conformer | shape | ΔE (eV) |
| --- | --- | --- |
| 1 | C1-N2-C4-C5 59°; C6-C7-C8-O9 -59°; C7-C8-N10-C11 179°; C8-N10-C11-C12 -2°; N2 on C4 equatorial; C8 on C7 equatorial | 0.000 |
| 2 | C1-N2-C4-C5 162°; C6-C7-C8-O9 -56°; C7-C8-N10-C11 179°; C8-N10-C11-C12 -3°; N2 on C4 equatorial; C8 on C7 equatorial | 0.004 |
| 3 | C1-N2-C4-C5 58°; C6-C7-C8-O9 117°; C7-C8-N10-C11 179°; C8-N10-C11-C12 1°; N2 on C4 equatorial; C8 on C7 equatorial | 0.059 |
| 4 | C1-N2-C4-C5 162°; C6-C7-C8-O9 -73°; C7-C8-N10-C11 -175°; C8-N10-C11-C12 178°; N2 on C4 equatorial; C8 on C7 equatorial | 0.067 |
| 5 | C1-N2-C4-C5 162°; C6-C7-C8-O9 -15°; C7-C8-N10-C11 -4°; C8-N10-C11-C12 -8°; N2 on C4 equatorial; C8 on C7 equatorial | 0.238 |

CN(C)[C@@H]1CC[C@@H](C(=O)O)[C@@](F)(NCF)C1

| conformer | shape | ΔE (eV) |
| --- | --- | --- |
| 1 | C1-N2-C4-C5 71°; C6-C7-C8-O9 -73°; C7-C8-O10-H29 1°; C7-C11-N13-C14 -178°; C11-N13-C14-F15 -75°; N2 on C4 equatorial; C8 on C7 equatorial; F12 on C11 equatorial; N13 on C11 axial; hydrogen bond O10-H···N13 1.86 Å | 0.000 |
| 2 | C1-N2-C4-C5 172°; C6-C7-C8-O9 45°; C7-C8-O10-H29 -178°; C7-C11-N13-C14 -177°; C11-N13-C14-F15 -98°; N2 on C4 axial; C8 on C7 axial; F12 on C11 axial; N13 on C11 equatorial | 0.015 |
| 3 | C1-N2-C4-C5 60°; C6-C7-C8-O9 113°; C7-C8-O10-H29 -179°; C7-C11-N13-C14 -54°; C11-N13-C14-F15 72° | 0.068 |
| 4 | C1-N2-C4-C5 -77°; C6-C7-C8-O9 48°; C7-C8-O10-H29 -179°; C7-C11-N13-C14 -60°; C11-N13-C14-F15 -72° | 0.107 |
| 5 | C1-N2-C4-C5 -78°; C6-C7-C8-O9 -14°; C7-C8-O10-H29 -7°; C7-C11-N13-C14 166°; C11-N13-C14-F15 61°; hydrogen bond O10-H···N13 1.84 Å | 0.112 |

CN(C)[C@@H]1CC[C@H](C(=O)O)[C@@](F)(NCF)C1

| conformer | shape | ΔE (eV) |
| --- | --- | --- |
| 1 | C1-N2-C4-C5 72°; C6-C7-C8-O9 111°; C7-C8-O10-H29 180°; C7-C11-N13-C14 -56°; C11-N13-C14-F15 100°; N2 on C4 equatorial; C8 on C7 axial; F12 on C11 equatorial; N13 on C11 axial | 0.000 |
| 2 | C1-N2-C4-C5 -178°; C6-C7-C8-O9 -61°; C7-C8-O10-H29 -180°; C7-C11-N13-C14 -66°; C11-N13-C14-F15 -73°; N2 on C4 equatorial; C8 on C7 axial; F12 on C11 equatorial; N13 on C11 axial | 0.027 |
| 3 | C1-N2-C4-C5 -65°; C6-C7-C8-O9 -11°; C7-C8-O10-H29 180°; C7-C11-N13-C14 -179°; C11-N13-C14-F15 -97°; N2 on C4 axial; C8 on C7 equatorial; F12 on C11 axial; N13 on C11 equatorial | 0.038 |
| 4 | C1-N2-C4-C5 -67°; C6-C7-C8-O9 135°; C7-C8-O10-H29 -180°; C7-C11-N13-C14 45°; C11-N13-C14-F15 62°; N2 on C4 axial; C8 on C7 equatorial; F12 on C11 axial; N13 on C11 equatorial | 0.121 |
| 5 | C1-N2-C4-C5 -67°; C6-C7-C8-O9 -36°; C7-C8-O10-H29 179°; C7-C11-N13-C14 53°; C11-N13-C14-F15 64°; N2 on C4 axial; C8 on C7 equatorial; F12 on C11 axial; N13 on C11 equatorial | 0.154 |

CN(C)[C@@H]1CC[C@@H](C(F)(F)F)N1C(=O)N[C@@H]1CCSC1

| conformer | shape | ΔE (eV) |
| --- | --- | --- |
| 1 | C1-N2-C4-C5 -72°; C6-C7-C8-F9 52°; C7-N12-C13-O14 -1°; N12-C13-N15-C16 172°; C13-N15-C16-C17 -165°; hydrogen bond N15-H···N2 2.01 Å | 0.000 |
| 2 | C1-N2-C4-C5 57°; C6-C7-C8-F9 -34°; C7-N12-C13-O14 -11°; N12-C13-N15-C16 170°; C13-N15-C16-C17 -74°; hydrogen bond N15-H···N2 1.95 Å | 0.226 |
| 3 | C1-N2-C4-C5 -47°; C6-C7-C8-F9 59°; C7-N12-C13-O14 27°; N12-C13-N15-C16 180°; C13-N15-C16-C17 -77°; hydrogen bond N15-H···N2 1.88 Å | 0.236 |
| 4 | C1-N2-C4-C5 -70°; C6-C7-C8-F9 84°; C7-N12-C13-O14 -12°; N12-C13-N15-C16 172°; C13-N15-C16-C17 -163°; hydrogen bond N15-H···N2 1.95 Å | 0.243 |
| 5 | C1-N2-C4-C5 -80°; C6-C7-C8-F9 54°; C7-N12-C13-O14 172°; N12-C13-N15-C16 169°; C13-N15-C16-C17 -73° | 0.274 |